## Computed conformers of N#C/N=C/C=C/O (gas phase, atoms numbered as in the SMILES, hydrogens last, ±0.1 kcal/mol)

conformer	shape	relative energy (kcal/mol)
1	N3-C4-C5-C6 -180°; C5-C6-O7-H11 0°	0.00
2	N3-C4-C5-C6 180°; C5-C6-O7-H11 -180°	1.04
3	N3-C4-C5-C6 0°; C5-C6-O7-H11 0°	2.37
4	N3-C4-C5-C6 1°; C5-C6-O7-H11 -180°	2.65